**Acidities, calculated (isolated molecules, 298.15 K, machine-learned potential, ±0.5 kcal/mol)**

CP(C)CC(=O)NCCCO

ion formed: atom, deprotonation enthalpy (kcal/mol)
CP(C)CC(=O)[N-]CCCO: N, 346.7
CP(C)[CH-]C(=O)NCCCO: C, 360.3

C#Cc1cc2ccc(CN)cc2o1

[C-]#Cc1cc2ccc(CN)cc2o1: C, 361.5
C#Cc1cc2ccc(C[NH-])cc2o1: N, 386.3

C=CC(C=O)CC(C=C)C(F)F

C=C[C-](C=O)CC(C=C)C(F)F: C, 339.9

CC1CC(O)OC1=O

C[C-]1CC(O)OC1=O: C, 364.3

NCCNc1cccc(C=O)c1

NCC[N-]c1cccc(C=O)c1: N, 353.7
[NH-]CCNc1cccc(C=O)c1: N, 377.3

NC(O)(Cc1ccc(C(F)(F)F)cc1)C1CC1

NC([O-])(Cc1ccc(C(F)(F)F)cc1)C1CC1: O, 355.1
[NH-]C(O)(Cc1ccc(C(F)(F)F)cc1)C1CC1: N, 369.9

COC(=O)c1coc(CO)n1

COC(=O)c1coc(C[O-])n1: O, 364.5